Computed enthalpies of homolysis (isolated molecules, 298.15 K, ±2 kJ/mol):

**CS(=O)(=O)C1CC(Br)OC1=O**

| bond | radicals formed | enthalpy of homolysis (kJ/mol) |
| --- | --- | --- |
| C-S | C[S](=O)=O + O=C1[CH]CC(Br)O1 | 269.9 |
| C-Br | CS(=O)(=O)C1C[CH]OC1=O + [Br] | 286.8 |
| C-S | [CH3] + O=C1OC(Br)CC1[S](=O)=O | 315.2 |
| C-H | CS(=O)(=O)[C]1CC(Br)OC1=O + [H] | 407.0 |
| C-H | CS(=O)(=O)C1[CH]C(Br)OC1=O + [H] | 409.9 |
| C-H | CS(=O)(=O)C1C[C](Br)OC1=O + [H] | 414.7 |
| C-H | [CH2]S(=O)(=O)C1CC(Br)OC1=O + [H] | 438.5 |

**COc1ccc(C=O)nn1**

| bond | radicals formed | enthalpy of homolysis (kJ/mol) |
| --- | --- | --- |
| C-O | [CH3] + [O]c1ccc(C=O)nn1 | 327.7 |
| C-H | COc1ccc([C]=O)nn1 + [H] | 392.6 |
| C-C | COc1cc[c]nn1 + [CH]=O | 402.8 |
| C-H | [CH2]Oc1ccc(C=O)nn1 + [H] | 416.1 |
| C-O | C[O] + O=Cc1cc[c]nn1 | 447.6 |
| C-H | COc1[c]cc(C=O)nn1 + [H] | 474.2 |
| C-H | COc1c[c]c(C=O)nn1 + [H] | 476.8 |

**O=Cc1cccc(F)c1**

| bond | radicals formed | enthalpy of homolysis (kJ/mol) |
| --- | --- | --- |
| C-H | O=[C]c1cccc(F)c1 + [H] | 381.8 |
| C-C | [CH]=O + Fc1c[c]ccc1 | 412.9 |
| C-H | O=Cc1c[c]cc(F)c1 + [H] | 474.5 |
| C-H | O=Cc1[c]ccc(F)c1 + [H] | 478.6 |
| C-H | O=Cc1cc[c]c(F)c1 + [H] | 482.9 |
| C-H | O=Cc1[c]c(F)ccc1 + [H] | 486.3 |
| C-F | O=Cc1c[c]ccc1 + [F] | 528.0 |

**CC(C)NC(=S)NOC(F)(F)F**

| bond | radicals formed | enthalpy of homolysis (kJ/mol) |
| --- | --- | --- |
| N-O | CC(C)NC([NH])=S + [O]C(F)(F)F | 241.6 |
| C-O | CC(C)NC(=S)N[O] + F[C](F)F | 285.9 |
| C-N | CC(C)N[C]=S + [NH]OC(F)(F)F | 320.3 |
| C-C | [CH3] + C[CH]NC(=S)NOC(F)(F)F | 351.6 |
| C-N | C[CH]C + [NH]C(=S)NOC(F)(F)F | 358.4 |
| N-H | CC(C)NC(=S)[N]OC(F)(F)F + [H] | 364.6 |
| C-N | CC(C)[NH] + FC(F)(F)ON[C]=S | 395.5 |
| C-H | C[C](C)NC(=S)NOC(F)(F)F + [H] | 402.5 |
| N-H | CC(C)[N]C(=S)NOC(F)(F)F + [H] | 424.5 |
| C-H | [CH2]C(C)NC(=S)NOC(F)(F)F + [H] | 428.0 |
| C-F | CC(C)NC(=S)NO[C](F)F + [F] | 539.4 |

**NC(OCc1nc[nH]n1)OC(F)(F)F**

| bond | radicals formed | enthalpy of homolysis (kJ/mol) |
| --- | --- | --- |
| C-O | NC([O])OC(F)(F)F + [CH2]c1nc[nH]n1 | 321.1 |
| C-H | NC(O[CH]c1nc[nH]n1)OC(F)(F)F + [H] | 374.3 |
| C-O | N[CH]OC(F)(F)F + [O]Cc1nc[nH]n1 | 386.6 |
| C-N | [NH2] + FC(F)(F)O[CH]OCc1nc[nH]n1 | 396.1 |
| C-H | N[C](OCc1nc[nH]n1)OC(F)(F)F + [H] | 404.0 |
| C-O | N[CH]OCc1nc[nH]n1 + [O]C(F)(F)F | 425.8 |
| C-O | NC([O])OCc1nc[nH]n1 + F[C](F)F | 432.9 |
| N-H | [NH]C(OCc1nc[nH]n1)OC(F)(F)F + [H] | 446.8 |
| N-H | NC(OCC1=N[N]C=N1)OC(F)(F)F + [H] | 452.4 |
| C-C | [CH2]OC(N)OC(F)(F)F + [c]1nc[nH]n1 | 455.5 |
| C-H | NC(OCc1n[c][nH]n1)OC(F)(F)F + [H] | 496.1 |
| C-F | NC(OCc1nc[nH]n1)O[C](F)F + [F] | 531.2 |

**Oc1ccc2ccc(Cc3ccccc3)cc2n1**

| bond | radicals formed | enthalpy of homolysis (kJ/mol) |
| --- | --- | --- |
| C-H | Oc1ccc2ccc([CH]c3ccccc3)cc2n1 + [H] | 346.6 |
| C-C | [CH2]c1ccc2ccc(O)nc2c1 + [c]1ccccc1 | 378.0 |
| C-C | Oc1ccc2cc[c]cc2n1 + [CH2]c1ccccc1 | 382.0 |
| O-H | [O]c1ccc2ccc(Cc3ccccc3)cc2n1 + [H] | 405.5 |
| C-H | Oc1ccc2ccc(Cc3c[c]ccc3)cc2n1 + [H] | 470.7 |
| C-H | Oc1ccc2ccc(Cc3[c]cccc3)cc2n1 + [H] | 471.0 |
| C-H | Oc1ccc2[c]cc(Cc3ccccc3)cc2n1 + [H] | 471.8 |
| C-H | Oc1ccc2ccc(Cc3cc[c]cc3)cc2n1 + [H] | 472.4 |
| C-H | Oc1c[c]c2ccc(Cc3ccccc3)cc2n1 + [H] | 472.6 |
| C-H | Oc1ccc2c[c]c(Cc3ccccc3)cc2n1 + [H] | 474.3 |
| C-H | Oc1[c]cc2ccc(Cc3ccccc3)cc2n1 + [H] | 480.2 |
| C-H | Oc1ccc2ccc(Cc3ccccc3)[c]c2n1 + [H] | 480.3 |
| C-O | [OH] + [c]1ccc2ccc(Cc3ccccc3)cc2n1 | 480.9 |